**Calculated bonds broken and formed (gas phase, 298.15 K, bond dissociation enthalpies in kcal/mol, machine-learned potential, ±0.5 kcal/mol)**

CP(C)(=O)C=CCCO + Br (hydrogen bromide) → OCBr + CC=CP(C)(C)=O: ΔH 6.5 kcal/mol
  broken: C-C in CP(C)(=O)C=CCCO 75.6, Br-H in Br (hydrogen bromide) 87.2
  formed: C-Br in OCBr 68.7, C-H in CC=CP(C)(C)=O 87.6

CP(C)(=O)C=CCCl + ClCl (chlorine) → ClCCl (dichloromethane) + CP(C)(=O)C=CCl: ΔH -16.5 kcal/mol
  broken: C-C in CP(C)(=O)C=CCCl 99.1, Cl-Cl in ClCl (chlorine) 57.8
  formed: C-Cl in ClCCl (dichloromethane) 78.8, C-Cl in CP(C)(=O)C=CCl 94.6